Bond dissociation enthalpy by substituent (computed, isolated molecules, 298.15 K, ±0.6 kcal/mol)

| substituent | molecule | product | bond dissociation enthalpy (kcal/mol) |
| --- | --- | --- | --- |
| dimethylphosphino | CP(C)c1ccc(-c2cccs2)cc1 | CP(C)c1[c]cc(-c2cccs2)cc1 + [H] | 111.4 |
| methyl | Cc1ccc(-c2cccs2)cc1 | Cc1[c]cc(-c2cccs2)cc1 + [H] | 112.6 |
| propargyl | C#CCc1ccc(-c2cccs2)cc1 | C#CCc1[c]cc(-c2cccs2)cc1 + [H] | 113.0 |
| trifluoromethoxy | FC(F)(F)Oc1ccc(-c2cccs2)cc1 | FC(F)(F)Oc1[c]cc(-c2cccs2)cc1 + [H] | 113.9 |
| fluoro | Fc1ccc(-c2cccs2)cc1 | Fc1[c]cc(-c2cccs2)cc1 + [H] | 115.2 |

| substituent | molecule | product | bond dissociation enthalpy (kcal/mol) |
| --- | --- | --- | --- |
| methoxycarbonyl | COC(=O)COC(=O)C(N)Cc1ccccc1 | COC(=O)COC(=O)[C](N)Cc1ccccc1 + [H] | 78.6 |
| H | COC(=O)C(N)Cc1ccccc1 | COC(=O)[C](N)Cc1ccccc1 + [H] | 79.6 |
| ethyl | CCCOC(=O)C(N)Cc1ccccc1 | CCCOC(=O)[C](N)Cc1ccccc1 + [H] | 80.4 |
| carbamoyl | NC(=O)COC(=O)C(N)Cc1ccccc1 | N[C](Cc1ccccc1)C(=O)OCC(N)=O + [H] | 80.6 |
| dimethylamino | CN(C)COC(=O)C(N)Cc1ccccc1 | CN(C)COC(=O)[C](N)Cc1ccccc1 + [H] | 83.2 |

| substituent | molecule | product | bond dissociation enthalpy (kcal/mol) |
| --- | --- | --- | --- |
| aminomethyl | NCCNC(=O)c1cccc(CO)c1 | NCCNC(=O)c1c[c]cc(CO)c1 + [H] | 112.5 |
| acetyl | CC(=O)CNC(=O)c1cccc(CO)c1 | CC(=O)CNC(=O)c1c[c]cc(CO)c1 + [H] | 112.8 |
| dimethylamino | CN(C)CNC(=O)c1cccc(CO)c1 | CN(C)CNC(=O)c1c[c]cc(CO)c1 + [H] | 112.8 |
| mercapto | O=C(NCS)c1cccc(CO)c1 | O=C(NCS)c1c[c]cc(CO)c1 + [H] | 112.9 |
| methylsulfonyl | CS(=O)(=O)CNC(=O)c1cccc(CO)c1 | CS(=O)(=O)CNC(=O)c1c[c]cc(CO)c1 + [H] | 113.0 |